**Conformers, calculated (gas phase, atoms numbered as in the SMILES, hydrogens last, machine-learned potential, ±0.1 kcal/mol)**

**O/N=C/c1ccoc1**

conformer: shape, relative energy (kcal/mol)
1: H9-O1-N2-C3 180°; N2-C3-C4-C5 0°, 0.00
2: H9-O1-N2-C3 -180°; N2-C3-C4-C5 -179°, 1.57

**O/N=C\c1ccoc1**

1: H9-O1-N2-C3 180°; N2-C3-C4-C5 -180°, 0.00
2: H9-O1-N2-C3 179°; N2-C3-C4-C5 1°, 0.86

**O/N=C/c1ccsn1**

1: H9-O1-N2-C3 180°; N2-C3-C4-C5 0°, 0.00
2: H9-O1-N2-C3 180°; N2-C3-C4-C5 179°, 3.81

**O/N=C/c1cnc(C#CCNc2cccc(F)c2)c2ncnnc12**

1: H25-O1-N2-C3 180°; N2-C3-C4-C5 1°; C9-C10-N11-C12 -58°; C10-N11-C12-C13 166°, 0.00
2: H25-O1-N2-C3 179°; N2-C3-C4-C5 -5°; C9-C10-N11-C12 -57°; C10-N11-C12-C13 167°, 0.00
3: H25-O1-N2-C3 180°; N2-C3-C4-C5 -2°; C9-C10-N11-C12 -54°; C10-N11-C12-C13 -30°, 0.70
4: H25-O1-N2-C3 -179°; N2-C3-C4-C5 4°; C9-C10-N11-C12 -55°; C10-N11-C12-C13 -27°, 0.73

**O/N=C/c1cnc(CC2CCCC2)nc1**

1: H16-O1-N2-C3 -180°; N2-C3-C4-C5 -180°; N6-C7-C8-C9 -106°; C7-C8-C9-C10 179°, 0.00
2: H16-O1-N2-C3 180°; N2-C3-C4-C5 -1°; N6-C7-C8-C9 -109°; C7-C8-C9-C10 62°, 0.08
3: H16-O1-N2-C3 180°; N2-C3-C4-C5 1°; N6-C7-C8-C9 -100°; C7-C8-C9-C10 -180°, 0.09
4: H16-O1-N2-C3 -179°; N2-C3-C4-C5 -178°; N6-C7-C8-C9 -105°; C7-C8-C9-C10 65°, 0.31
5: H16-O1-N2-C3 -180°; N2-C3-C4-C5 1°; N6-C7-C8-C9 103°; C7-C8-C9-C10 180°, 0.37

**O/N=C/c1cnc2ccccc2c1**

1: H14-O1-N2-C3 -180°; N2-C3-C4-C5 0°, 0.00
2: H14-O1-N2-C3 -180°; N2-C3-C4-C5 180°, 0.39